# Calculated isomers of C14H25F3N2O2 (gas phase, 298.15 K, ±0.013 eV)

| isomer | relative enthalpy (eV) |
| --- | --- |
| CC(C)(C)[C@H]1CCO[C@H]2[C@H](C(F)(F)F)CC[C@]21[C@H](N)NO | 0.000 |
| CC(C)(C)[C@H]1CCO[C@H]2[C@@H](C(F)(F)F)CC[C@]21[C@@H](N)NO | 0.073 |
| CC(C)(C)[C@H]1CCO[C@H]2[C@@H](C(F)(F)F)CC[C@@]21[C@H](N)NO | 0.149 |
| CC(C)(C)[C@H]1CCO[C@@H]2[C@H](C(F)(F)F)CC[C@]21[C@H](N)NO | 0.300 |